Enthalpies of homolysis (computed, isolated molecules, 298.15 K, machine-learned potential, ±2 kJ/mol)

C#CC1CC(S)C(=O)O1:

bond: radicals formed | enthalpy of homolysis (kJ/mol)
C-S: C#CC1C[CH]C(=O)O1 + sulfanyl radical ([SH]) | 287.2
C-H: C#CC1C[C](S)C(=O)O1 + hydrogen atom ([H]) | 352.1
C-H: C#C[C]1CC(S)C(=O)O1 + hydrogen atom ([H]) | 362.0
S-H: C#CC1CC([S])C(=O)O1 + hydrogen atom ([H]) | 371.2
C-H: C#CC1[CH]C(S)C(=O)O1 + hydrogen atom ([H]) | 419.4
C-C: [C]#C + O=C1O[CH]CC1S | 504.5
C-H: [C]#CC1CC(S)C(=O)O1 + hydrogen atom ([H]) | 560.3

C#CC=CN(C)CC(C)(C)C:

C-N: C#CC=C[N]CC(C)(C)C + methyl radical ([CH3]) | 269.1
C-N: C#CC=C[N]C + [CH2]C(C)(C)C | 279.0
C-C: C#CC=CN([CH2])C + tert-butyl radical (C[C](C)C) | 323.7
C-C: C#CC=CN(C)C[C](C)C + methyl radical ([CH3]) | 363.2
C-H: C#CC=CN([CH2])CC(C)(C)C + hydrogen atom ([H]) | 378.0
C-H: C#CC=CN(C)[CH]C(C)(C)C + hydrogen atom ([H]) | 393.7
C-N: [CH]=CC#C + C[N]CC(C)(C)C | 412.6
C-H: C#CC=CN(C)CC([CH2])(C)C + hydrogen atom ([H]) | 429.0
C-H: C#C[C]=CN(C)CC(C)(C)C + hydrogen atom ([H]) | 432.4
C-H: C#CC=[C]N(C)CC(C)(C)C + hydrogen atom ([H]) | 443.8
C-H: [C]#CC=CN(C)CC(C)(C)C + hydrogen atom ([H]) | 491.6
C-C: [C]#C + [CH]=CN(C)CC(C)(C)C | 593.7

C#Cc1ccc(C#C)nn1:

C-H: C#Cc1[c]cc(C#C)nn1 + hydrogen atom ([H]) | 469.6
C-H: [C]#Cc1ccc(C#C)nn1 + hydrogen atom ([H]) | 560.5
C-C: [C]#C + C#Cc1cc[c]nn1 | 562.4